One bond to hydrogen stretched or pressed, calculated positions (bohr) and forces (hartree/bohr, ±0.00018). Atoms in the order of the SMILES, hydrogens last

molecule                                bond     relaxed length (bohr)  length (bohr)  force on H, away from its neighbour (hartree/bohr)  energy above the relaxed shape (hartree)
F[SiH2]COc1ccccc1                       Si2–H12  2.777                  3.610          -0.0647                                             0.0371
N#CC[C@H]1C[C@@H]1/C=C\C(N)=O           C5–H15   2.040                  1.877          0.0759                                              0.0057
CS[SiH2]CCC#N                           C4–H14   2.064                  2.476          -0.0754                                             0.0190
CC#C[C@H]1C(=O)N[C@H]1Cc1ccccc1         C4–H19   2.059                  1.812          0.1236                                              0.0134
OCC[C@H]1N[C@H]1CF                      C7–H17   2.060                  2.472          -0.0756                                             0.0191
C=C[C@H](OC/C=C\[S@@](C)=O)[Si](C)(C)C  C12–H28  2.061                  2.268          -0.0512                                             0.0058
O=C(O)/C=C/C=C/c1ccccc1                 C5–H16   2.051                  2.665          -0.0919                                             0.0381

## F[SiH2]COc1ccccc1

19
positions, forces
F 7.285 4.925 1.408 -0.0006 -0.0039 0.0003
Si 6.046 2.232 1.930 0.0348 -0.0384 -0.0247
C 2.846 2.230 0.422 0.0009 -0.0036 -0.0027
O 1.838 -0.206 0.961 0.0007 0.0009 0.0006
C -0.521 -0.748 0.068 -0.0012 0.0005 -0.0007
C -1.987 0.925 -1.330 0.0001 -0.0005 0.0002
C -4.377 0.166 -2.148 0.0002 -0.0003 0.0001
C -5.297 -2.221 -1.584 0.0001 0.0003 0.0000
C -3.806 -3.879 -0.181 -0.0001 0.0000 0.0000
C -1.432 -3.154 0.644 0.0008 -0.0004 0.0005
H 5.832 1.879 4.676 0.0018 -0.0013 -0.0010
H 8.150 -0.299 0.447 -0.0377 0.0453 0.0266
H 1.645 3.719 1.207 0.0005 0.0007 0.0010
H 2.978 2.541 -1.619 0.0002 0.0001 0.0002
H -1.307 2.790 -1.791 0.0000 0.0001 -0.0001
H -5.512 1.468 -3.236 -0.0001 0.0002 -0.0001
H -7.150 -2.790 -2.223 -0.0001 0.0000 -0.0001
H -4.499 -5.746 0.272 0.0000 0.0000 0.0000
H -0.249 -4.415 1.731 -0.0002 0.0002 -0.0001

## N#CC[C@H]1C[C@@H]1/C=C\C(N)=O

21
positions, forces
N -2.890 7.755 -4.780 0.0000 0.0005 -0.0004
C -2.802 6.089 -3.370 -0.0001 -0.0005 0.0005
C -2.648 3.953 -1.615 0.0007 0.0004 0.0005
C -0.468 2.227 -2.247 -0.0006 -0.0008 -0.0010
C 2.113 2.846 -1.308 -0.0073 -0.0602 -0.0409
C 0.656 0.683 -0.124 -0.0003 -0.0012 0.0001
C 1.471 -1.902 -0.698 0.0000 0.0001 0.0001
C 1.282 -3.953 0.777 0.0000 0.0006 -0.0001
C 0.160 -3.994 3.347 -0.0003 0.0010 -0.0003
N 0.313 -6.281 4.510 -0.0004 -0.0006 0.0010
O -0.842 -2.187 4.373 0.0003 -0.0005 -0.0002
H -2.424 4.696 0.295 -0.0002 0.0000 -0.0004
H -4.436 2.932 -1.668 -0.0001 -0.0001 0.0000
H -0.590 1.318 -4.074 0.0000 -0.0001 0.0003
H 2.324 4.394 -0.268 0.0083 0.0625 0.0423
H 3.702 2.376 -2.498 -0.0004 -0.0010 -0.0005
H -0.122 0.982 1.735 0.0002 0.0001 -0.0003
H 2.335 -2.158 -2.542 -0.0001 0.0000 0.0000
H 2.000 -5.728 0.057 0.0000 -0.0002 0.0000
H 1.206 -7.752 3.728 0.0002 -0.0002 -0.0002
H -0.360 -6.430 6.277 0.0002 0.0001 -0.0004

## CS[SiH2]CCC#N

16
positions, forces
C -4.087 -1.593 2.226 0.0002 0.0007 0.0004
S -1.171 -3.422 2.345 0.0002 -0.0001 0.0000
Si 0.210 -2.652 -1.334 -0.0032 0.0014 0.0007
C 0.931 0.790 -1.750 -0.0547 0.0332 0.0044
C 2.820 1.792 0.204 -0.0041 0.0029 0.0008
C 3.269 4.506 -0.086 0.0000 -0.0016 0.0002
N 3.579 6.651 -0.355 0.0003 0.0013 -0.0001
H -3.695 0.417 2.056 -0.0001 -0.0005 0.0000
H -5.067 -1.931 3.997 0.0000 -0.0002 -0.0001
H -5.271 -2.215 0.668 -0.0002 -0.0001 -0.0002
H -1.661 -3.403 -3.262 0.0002 -0.0001 -0.0001
H 2.540 -4.164 -1.572 0.0003 0.0004 -0.0001
H 1.667 1.084 -3.657 -0.0034 0.0026 0.0001
H -1.177 2.082 -1.617 0.0642 -0.0392 -0.0046
H 4.629 0.820 0.039 0.0001 -0.0008 -0.0008
H 2.132 1.452 2.118 0.0002 0.0000 -0.0004

## CC#C[C@H]1C(=O)N[C@H]1Cc1ccccc1

28
positions, forces
C -4.541 4.132 -6.851 -0.0001 0.0002 -0.0006
C -2.311 3.928 -5.244 0.0000 0.0000 0.0000
C -0.461 3.786 -3.921 -0.0020 -0.0005 0.0006
C 1.737 3.623 -2.298 -0.0991 -0.0267 0.0591
C 1.628 5.086 0.248 -0.0016 -0.0016 0.0011
O 1.328 7.247 0.858 0.0002 0.0004 0.0000
N 2.049 2.911 1.569 0.0003 0.0002 0.0004
C 2.065 1.215 -0.616 -0.0023 0.0006 0.0007
C -0.068 -0.706 -0.650 0.0004 0.0002 -0.0003
C 0.199 -2.548 1.496 0.0003 -0.0006 0.0000
C 1.838 -4.607 1.305 -0.0005 0.0001 0.0003
C 2.162 -6.258 3.321 0.0000 0.0000 0.0003
C 0.852 -5.870 5.568 0.0003 0.0000 -0.0005
C -0.783 -3.826 5.779 -0.0005 0.0001 0.0006
C -1.105 -2.179 3.755 -0.0002 0.0004 0.0001
H -5.800 2.532 -6.560 0.0000 -0.0001 0.0000
H -4.006 4.178 -8.837 -0.0001 0.0000 0.0002
H -5.582 5.853 -6.424 0.0000 0.0000 0.0000
H 3.253 4.035 -3.201 0.1036 0.0278 -0.0614
H 2.189 2.576 3.436 0.0002 -0.0001 0.0001
H 3.882 0.282 -0.884 0.0006 -0.0001 -0.0001
H -0.029 -1.691 -2.462 0.0000 0.0000 0.0001
H -1.866 0.293 -0.526 0.0001 0.0000 0.0000
H 2.852 -4.927 -0.442 0.0002 0.0000 -0.0004
H 3.429 -7.850 3.137 -0.0001 0.0000 0.0000
H 1.098 -7.156 7.135 0.0000 -0.0001 0.0001
H -1.820 -3.519 7.514 0.0003 0.0000 -0.0004
H -2.394 -0.598 3.921 0.0000 -0.0001 0.0000

## OCC[C@H]1N[C@H]1CF

18
positions, forces
O -3.500 -2.994 1.126 0.0001 0.0000 0.0002
C -1.004 -3.678 1.789 0.0001 -0.0006 0.0002
C 0.761 -1.407 1.777 -0.0001 0.0003 -0.0009
C 1.306 -0.547 -0.888 -0.0001 0.0001 0.0003
N -0.897 0.219 -2.432 -0.0003 0.0001 0.0000
C 1.059 2.088 -1.800 0.0040 0.0013 0.0017
C 0.265 4.213 -0.126 0.0494 0.0262 0.0306
F -0.616 6.185 -1.616 0.0033 -0.0037 0.0046
H -3.369 -1.820 -0.265 -0.0001 -0.0001 -0.0001
H -0.272 -5.131 0.503 -0.0002 0.0000 0.0003
H -1.095 -4.505 3.672 0.0000 0.0003 -0.0005
H 2.546 -1.893 2.689 0.0001 -0.0001 0.0001
H -0.115 0.089 2.885 0.0000 0.0004 0.0004
H 2.709 -1.676 -1.863 -0.0001 0.0003 0.0000
H -0.686 -0.375 -4.239 -0.0003 0.0006 0.0004
H 2.317 2.653 -3.310 0.0000 0.0001 -0.0001
H 2.173 5.074 1.189 -0.0583 -0.0272 -0.0397
H -1.260 3.644 1.127 0.0024 0.0019 0.0025

## C=C[C@H](OC/C=C\[S@@](C)=O)[Si](C)(C)C

34
positions, forces
C 6.628 0.026 -1.491 -0.0005 0.0002 -0.0003
C 4.243 0.653 -2.013 0.0002 0.0002 0.0000
C 2.068 0.301 -0.245 -0.0002 -0.0005 -0.0002
O -0.112 -0.704 -1.501 0.0000 0.0002 0.0003
C 0.307 -3.194 -2.428 0.0001 -0.0003 -0.0001
C -2.081 -4.075 -3.657 -0.0002 -0.0001 -0.0004
C -3.907 -5.328 -2.457 0.0001 0.0000 0.0002
S -3.733 -6.258 0.769 -0.0001 0.0002 0.0001
C -5.659 -3.708 1.927 -0.0001 -0.0002 -0.0001
O -5.249 -8.599 0.994 0.0000 -0.0001 0.0000
Si 1.043 3.418 1.228 0.0002 0.0022 0.0007
C -1.931 2.858 3.036 -0.0117 0.0379 0.0232
C 0.484 5.754 -1.351 0.0002 -0.0003 0.0000
C 3.633 4.493 3.366 -0.0003 -0.0001 -0.0002
H 7.116 -0.903 0.264 0.0002 -0.0001 0.0003
H 8.147 0.440 -2.790 0.0001 0.0000 0.0000
H 3.796 1.573 -3.792 0.0000 -0.0001 0.0002
H 2.637 -0.996 1.279 0.0001 0.0000 0.0000
H 0.828 -4.436 -0.857 -0.0001 0.0001 0.0000
H 1.861 -3.195 -3.788 0.0000 0.0001 0.0000
H -2.363 -3.583 -5.624 0.0001 -0.0001 0.0003
H -5.637 -5.948 -3.364 0.0000 0.0001 -0.0001
H -5.903 -4.019 3.944 0.0001 0.0001 0.0000
H -7.480 -3.767 0.971 0.0000 0.0000 0.0000
H -4.677 -1.937 1.568 0.0001 0.0001 0.0001
H -1.716 1.308 4.377 -0.0006 0.0012 0.0015
H -3.470 2.389 1.751 -0.0009 0.0014 0.0009
H -2.532 4.708 4.203 0.0134 -0.0418 -0.0263
H 2.225 6.177 -2.370 0.0000 0.0000 0.0000
H -0.889 5.021 -2.702 0.0000 0.0001 0.0000
H -0.248 7.527 -0.593 -0.0001 -0.0001 0.0001
H 3.935 3.156 4.905 0.0001 -0.0001 0.0002
H 5.407 4.691 2.338 0.0001 0.0000 0.0000
H 3.175 6.321 4.204 0.0000 -0.0002 -0.0001

## O=C(O)/C=C/C=C/c1ccccc1

23
positions, forces
O -0.974 -9.602 -0.510 -0.0009 -0.0007 0.0009
C -2.325 -8.512 0.969 0.0011 -0.0009 -0.0014
O -4.043 -9.735 2.408 -0.0003 0.0002 0.0005
C -2.352 -5.776 1.452 0.0053 -0.0036 -0.0056
C -0.769 -4.246 0.190 0.0482 -0.0309 -0.0510
C -0.663 -1.543 0.515 0.0044 -0.0023 -0.0048
C 0.938 -0.093 -0.830 0.0004 0.0010 -0.0005
C 1.198 2.651 -0.707 -0.0001 0.0010 0.0002
C 2.836 3.843 -2.406 -0.0003 -0.0008 -0.0001
C 3.132 6.451 -2.400 0.0002 0.0006 0.0000
C 1.799 7.918 -0.678 0.0001 0.0000 -0.0001
C 0.173 6.756 1.036 -0.0004 -0.0005 0.0002
C -0.128 4.153 1.023 0.0004 0.0003 -0.0002
H -3.898 -11.500 1.971 0.0000 -0.0001 0.0000
H -3.681 -5.071 2.834 0.0004 0.0011 -0.0002
H 0.890 -5.355 -1.577 -0.0577 0.0371 0.0612
H -1.947 -0.709 1.876 -0.0003 -0.0010 0.0001
H 2.161 -1.035 -2.182 -0.0005 -0.0003 0.0005
H 3.874 2.701 -3.749 0.0000 0.0001 0.0001
H 4.401 7.333 -3.735 -0.0001 -0.0001 0.0002
H 2.022 9.948 -0.665 0.0001 -0.0001 0.0000
H -0.863 7.885 2.386 0.0001 0.0001 0.0000
H -1.393 3.286 2.371 -0.0001 0.0000 0.0001